**Enthalpies of isomers, calculated (gas phase, 298.15 K, ±1.4 kJ/mol)**

C8H18S:

isomer	relative enthalpy (kJ/mol)
CCCSCC(C)(C)C	11
CC(C)CCCCCS	18
C[C@@H](S)CCC(C)(C)C	0
CC(C)(C)C(C)(C)CS	14
CS[C@@H](C)CC(C)(C)C	15
C[C@@H](CS)CC(C)(C)C	8
CSC[C@@H](C)CC(C)C	18
CSC[C@@H](C)C(C)(C)C	17

C6H7ClO4:

isomer	relative enthalpy (kJ/mol)
CC(=O)O[C@@H]1C[C@@H](Cl)C(=O)O1	0
CC(=O)O[C@@H]1C[C@H](Cl)C(=O)O1	3

C18H22N4O:

isomer	relative enthalpy (kJ/mol)
CN(c1cccnc1)[C@@H]1CC[C@H](C#CNO)[C@@]2(C#N)CCC[C@H]12	42
CN(c1cccnc1)[C@@H]1CC[C@H](C#CNO)[C@]2(C#N)CCC[C@@H]12	0
CN(c1cccnc1)[C@@H]1CC[C@@H](C#CNO)[C@@]2(C#N)CCC[C@H]12	52
CN(c1cccnc1)[C@@H]1CC[C@@H](C#CNO)[C@]2(C#N)CCC[C@@H]12	16